One bond to hydrogen stretched or pressed: calculated positions (Å) and forces (eV/Å, ±0.009); atoms in the order of the SMILES, hydrogens last

| molecule | bond | relaxed length (Å) | length (Å) | force on H, away from its neighbour (eV/Å) | energy above the relaxed shape (eV) |
| --- | --- | --- | --- | --- | --- |
| CO/C=C/N(C)CC=O | C1–H11 | 1.093 | 1.311 | -3.807 | 0.514 |
| c1ccc(O[C@H]2CN2c2ccncc2)cc1 | C6–H20 | 1.086 | 0.999 | 3.812 | 0.153 |
| C(=C\[C@H]1CO1)/c1cccc([C@@H]2CO2)c1 | C8–H21 | 1.081 | 1.296 | -4.181 | 0.552 |
| C=C(CO/C=C/C(C)=O)C(N)=O | C6–H18 | 1.079 | 0.992 | 3.933 | 0.156 |
| Cc1ccc([C@](N)(O)CCF)cc1 | C9–H22 | 1.090 | 1.002 | 3.751 | 0.151 |
| C=C[C@H]1C[C@@H]1CN | C1–H9 | 1.081 | 0.951 | 6.697 | 0.382 |

CO/C=C/N(C)CC=O:

20
positions, forces
C -0.651 -0.880 2.954 2.210 2.197 0.471
O -1.546 -0.337 2.008 0.331 -0.061 0.279
C -1.024 -0.069 0.780 -0.013 0.019 -0.081
C 0.261 -0.206 0.418 0.036 0.003 0.002
N 0.799 0.169 -0.829 -0.020 -0.011 0.002
C 1.653 -0.857 -1.405 -0.002 0.020 -0.027
C -0.155 0.710 -1.766 0.002 -0.026 -0.004
C -0.634 2.075 -1.324 -0.020 0.046 0.000
O -1.666 2.569 -1.700 0.018 -0.018 0.008
H -1.227 -1.051 3.856 0.117 0.151 0.046
H 0.328 -0.046 3.210 -2.821 -2.451 -0.729
H -0.234 -1.826 2.600 0.175 0.154 -0.002
H -1.792 0.307 0.121 0.001 -0.006 0.007
H 0.998 -0.590 1.107 -0.010 -0.003 0.002
H 1.090 -1.744 -1.718 0.001 -0.006 0.000
H 2.396 -1.162 -0.670 0.000 -0.004 0.014
H 2.173 -0.448 -2.270 -0.004 -0.005 0.013
H 0.354 0.856 -2.722 -0.007 -0.004 0.005
H -1.022 0.060 -1.951 0.013 0.016 -0.002
H 0.060 2.611 -0.652 -0.007 -0.014 -0.003

c1ccc(O[C@H]2CN2c2ccncc2)cc1:

28
positions, forces
C 1.427 3.342 1.738 0.009 -0.016 -0.003
C 2.650 2.815 1.337 0.004 -0.004 -0.005
C 2.775 1.455 1.074 -0.026 0.035 0.008
C 1.670 0.629 1.224 0.018 -0.045 -0.005
O 1.838 -0.727 0.995 0.029 0.019 0.110
C 1.080 -1.219 -0.052 -0.638 -1.661 3.168
C 0.718 -2.646 -0.033 -0.042 -0.017 0.007
N -0.286 -1.607 0.220 -0.011 -0.055 0.068
C -1.269 -1.352 -0.749 0.022 0.012 0.001
C -2.070 -2.376 -1.247 -0.014 -0.001 -0.012
C -3.073 -2.054 -2.152 -0.020 -0.033 -0.008
N -3.325 -0.818 -2.587 -0.001 0.017 0.007
C -2.546 0.152 -2.098 0.003 -0.003 -0.003
C -1.518 -0.053 -1.189 -0.013 -0.014 -0.020
C 0.444 1.138 1.640 -0.005 0.004 -0.004
C 0.329 2.501 1.889 -0.021 0.000 0.006
H 1.332 4.399 1.939 -0.001 0.008 0.001
H 3.508 3.462 1.224 0.003 0.007 0.000
H 3.714 1.024 0.760 0.013 -0.007 -0.002
H 1.248 -0.770 -0.928 0.645 1.713 -3.344
H 0.670 -3.168 -0.981 0.002 0.009 0.001
H 0.990 -3.233 0.831 -0.002 -0.002 0.012
H -1.921 -3.398 -0.930 0.004 -0.003 0.004
H -3.709 -2.836 -2.549 0.019 0.019 0.009
H -2.755 1.153 -2.455 0.002 -0.002 -0.002
H -0.925 0.775 -0.829 0.004 0.016 0.007
H -0.393 0.468 1.772 0.010 0.005 0.000
H -0.621 2.904 2.212 0.006 0.000 -0.001

C(=C\[C@H]1CO1)/c1cccc([C@@H]2CO2)c1:

26
positions, forces
C 1.530 0.532 -0.405 0.009 0.013 0.015
C 1.378 0.347 -1.720 -0.017 -0.007 0.000
C 2.410 0.729 -2.706 0.032 0.020 -0.025
C 2.727 2.137 -2.981 -0.004 -0.035 0.029
O 3.602 1.323 -2.198 -0.026 0.001 -0.022
C 0.552 0.210 0.639 -0.074 -0.023 0.014
C 0.905 0.421 1.975 0.131 0.063 0.195
C 0.010 0.147 3.001 0.991 0.605 3.543
C -1.254 -0.345 2.707 -0.009 0.010 0.268
C -1.621 -0.569 1.380 0.067 0.020 -0.044
C -2.967 -1.118 1.075 -0.009 -0.009 0.004
C -3.140 -2.289 0.208 -0.012 -0.007 0.015
O -3.435 -0.976 -0.267 -0.003 0.008 -0.006
C -0.725 -0.287 0.357 0.015 0.008 0.018
H 2.466 0.961 -0.066 0.005 0.000 0.001
H 0.478 -0.097 -2.130 0.003 0.005 0.002
H 2.582 0.022 -3.512 -0.001 0.001 0.014
H 3.113 2.424 -3.950 0.005 0.002 -0.005
H 2.196 2.897 -2.421 0.002 0.005 0.000
H 1.888 0.811 2.204 -0.011 -0.008 -0.011
H 0.354 0.358 4.233 -1.112 -0.684 -3.972
H -1.958 -0.554 3.502 0.003 0.007 -0.019
H -3.726 -0.937 1.827 -0.004 0.006 0.009
H -4.001 -2.933 0.339 0.007 0.005 -0.001
H -2.257 -2.742 -0.223 0.019 -0.005 -0.007
H -1.048 -0.438 -0.664 -0.006 -0.001 -0.017

C=C(CO/C=C/C(C)=O)C(N)=O:

23
positions, forces
C -1.756 2.888 -0.906 0.025 0.027 -0.005
C -0.566 2.331 -0.678 -0.011 -0.006 -0.012
C -0.428 0.858 -0.454 0.004 -0.010 -0.018
O 0.088 0.625 0.863 0.005 0.002 0.008
C 0.247 -0.660 1.218 0.033 -0.067 0.089
C -0.004 -1.754 0.482 1.309 -0.120 3.547
C 0.245 -3.082 1.085 0.027 0.051 0.059
C -0.064 -4.266 0.206 -0.006 -0.006 0.007
O 0.671 -3.218 2.216 0.004 -0.029 0.007
C 0.650 3.214 -0.724 0.010 -0.002 0.000
N 1.797 2.652 -0.246 -0.008 0.005 -0.013
O 0.614 4.334 -1.193 -0.001 0.006 -0.003
H -1.820 3.946 -1.117 -0.001 -0.021 0.005
H -2.662 2.300 -0.893 -0.016 -0.011 0.002
H 0.262 0.414 -1.178 -0.002 0.002 0.005
H -1.400 0.372 -0.547 -0.004 -0.004 0.003
H 0.622 -0.758 2.227 0.004 0.013 -0.003
H -0.350 -1.711 -0.447 -1.371 0.170 -3.682
H 0.159 -5.188 0.732 0.005 0.011 0.001
H 0.521 -4.209 -0.712 0.011 -0.005 -0.011
H -1.116 -4.247 -0.080 -0.014 -0.002 -0.004
H 1.734 1.885 0.399 -0.003 -0.016 0.014
H 2.586 3.269 -0.172 0.004 0.007 0.004

Cc1ccc([C@](N)(O)CCF)cc1:

27
positions, forces
C -3.837 1.336 0.013 -0.020 0.004 0.015
C -2.381 0.971 0.064 0.027 -0.011 -0.005
C -1.523 1.298 -0.983 -0.023 0.006 0.006
C -0.166 0.989 -0.927 -0.020 -0.009 0.012
C 0.364 0.342 0.183 0.034 -0.001 -0.003
C 1.834 -0.052 0.248 0.036 0.033 -0.085
N 2.373 0.401 1.507 0.018 -0.021 0.005
O 2.575 0.545 -0.812 -0.004 0.006 -0.017
C 1.990 -1.578 0.194 1.482 1.361 -2.888
C 1.346 -2.239 -0.998 0.068 0.034 -0.076
F 1.941 -1.792 -2.188 -0.015 -0.013 0.000
C -0.489 0.013 1.238 -0.039 -0.010 0.012
C -1.842 0.322 1.176 0.034 0.014 -0.021
H -4.009 2.312 0.468 0.003 -0.004 0.003
H -4.193 1.384 -1.014 -0.007 0.001 -0.019
H -4.444 0.609 0.551 0.006 0.001 0.002
H -1.919 1.802 -1.856 0.008 -0.003 0.004
H 0.484 1.263 -1.744 0.010 0.004 -0.014
H 3.371 0.226 1.511 -0.016 0.008 0.001
H 2.249 1.403 1.579 -0.006 -0.011 -0.001
H 2.493 -0.012 -1.593 0.005 0.014 0.024
H 1.569 -1.965 1.017 -1.570 -1.429 3.092
H 3.056 -1.813 0.219 0.010 0.022 -0.059
H 1.480 -3.319 -0.968 -0.001 0.002 0.000
H 0.287 -2.000 -1.068 -0.016 0.003 0.001
H -0.086 -0.475 2.114 0.004 0.001 -0.004
H -2.488 0.059 2.003 -0.009 -0.004 0.015

C=C[C@H]1C[C@@H]1CN:

18
positions, forces
C 0.890 2.399 -0.403 -1.257 -6.257 1.074
C -0.366 1.972 -0.282 -0.035 -0.141 0.028
C -0.775 0.566 -0.059 -0.009 0.020 -0.020
C -1.110 -0.313 -1.244 -0.013 -0.014 0.011
C 0.114 -0.587 -0.420 0.025 -0.014 -0.008
C 0.150 -1.782 0.487 -0.013 0.034 0.007
N 1.117 -1.558 1.560 -0.002 -0.006 -0.019
H 1.728 1.720 -0.321 -0.053 -0.083 0.013
H 1.084 3.317 -0.561 1.349 6.465 -1.112
H -1.175 2.692 -0.357 0.019 0.007 0.002
H -1.414 0.410 0.803 -0.012 -0.004 0.011
H -0.966 0.112 -2.226 0.001 0.002 -0.001
H -1.948 -0.988 -1.149 0.004 0.003 -0.005
H 1.063 -0.339 -0.874 -0.013 0.001 0.011
H 0.468 -2.663 -0.073 0.007 -0.010 -0.008
H -0.870 -1.978 0.845 0.002 -0.005 0.001
H 0.835 -0.757 2.111 -0.001 0.007 0.002
H 1.148 -2.351 2.185 0.000 -0.007 0.011